Bond lengths and angles, computed (isolated molecules, atoms numbered as in the SMILES, hydrogens last)

COC(=O)[C@]12C[C@H]3S[C@](Cl)(NO)CC[C@]3(C=O)O[C@H]1N2:

bond: length (Å)
C1-O2: 1.436
O2-C3: 1.334
C3=O4: 1.208
C3-C5: 1.493
C5-C6: 1.512
C6-C7: 1.527
C7-S8: 1.814
S8-C9: 1.802
C9-Cl10: 1.841
C9-N11: 1.425
N11-O12: 1.414
C9-C13: 1.518
C13-C14: 1.524
C14-C15: 1.528
C15-C16: 1.528
C16=O17: 1.204
C15-O18: 1.434
O18-C19: 1.382
C19-N20: 1.434
C19-C5: 1.498
N20-C5: 1.478
C15-C7: 1.530
C1-H21: 1.086
C1-H22: 1.086
C1-H23: 1.083
C6-H24: 1.087
C6-H25: 1.091
C7-H26: 1.091
N11-H27: 1.015
O12-H28: 0.970
C13-H29: 1.089
C13-H30: 1.089
C14-H31: 1.090
C14-H32: 1.092
C16-H33: 1.104
C19-H34: 1.081
N20-H35: 1.016

angle: value (degrees)
C1-O2-C3: 114.4
O2-C3-O4: 124.1
O2-C3-C5: 113.1
O4-C3-C5: 122.8
C3-C5-C6: 120.8
C3-C5-C19: 113.6
C3-C5-N20: 114.0
C6-C5-C19: 119.3
C6-C5-N20: 115.6
C19-C5-N20: 57.6
C5-C6-C7: 110.1
C6-C7-S8: 107.5
C6-C7-C15: 112.3
S8-C7-C15: 114.9

COC(=O)[C@]12C[C@H]3S[C@@](Cl)(NO)CC[C@@]3(C=O)O[C@H]1N2:

bond: length (Å)
C1-O2: 1.436
O2-C3: 1.334
C3=O4: 1.208
C3-C5: 1.488
C5-C6: 1.507
C6-C7: 1.530
C7-S8: 1.808
S8-C9: 1.812
C9-Cl10: 1.828
C9-N11: 1.434
N11-O12: 1.431
C9-C13: 1.527
C13-C14: 1.519
C14-C15: 1.525
C15-C16: 1.526
C16=O17: 1.205
C15-O18: 1.442
O18-C19: 1.388
C19-N20: 1.437
C19-C5: 1.488
N20-C5: 1.473
C15-C7: 1.550
C1-H21: 1.086
C1-H22: 1.086
C1-H23: 1.083
C6-H24: 1.087
C6-H25: 1.087
C7-H26: 1.092
N11-H27: 1.015
O12-H28: 0.960
C13-H29: 1.087
C13-H30: 1.091
C14-H31: 1.091
C14-H32: 1.090
C16-H33: 1.105
C19-H34: 1.084
N20-H35: 1.018

angle: value (degrees)
C1-O2-C3: 114.5
O2-C3-O4: 124.4
O2-C3-C5: 112.2
O4-C3-C5: 123.4
C3-C5-C6: 121.6
C3-C5-C19: 114.6
C3-C5-N20: 116.0
C6-C5-C19: 113.2
C6-C5-N20: 116.8
C19-C5-N20: 58.1
C5-C6-C7: 107.8
C6-C7-S8: 114.1
C6-C7-C15: 112.5
S8-C7-C15: 112.1

CC[C@]1(N[Si](C)(C)C)CN1:

bond: length (Å)
C1-C2: 1.523
C2-C3: 1.511
C3-N4: 1.427
N4-Si5: 1.731
Si5-C6: 1.863
Si5-C7: 1.868
Si5-C8: 1.868
C3-C9: 1.483
C9-N10: 1.481
N10-C3: 1.462
C1-H11: 1.089
C1-H12: 1.088
C1-H13: 1.091
C2-H14: 1.093
C2-H15: 1.093
N4-H16: 1.007
C6-H17: 1.091
C6-H18: 1.090
C6-H19: 1.092
C7-H20: 1.091
C7-H21: 1.090
C7-H22: 1.092
C8-H23: 1.091
C8-H24: 1.092
C8-H25: 1.091
C9-H26: 1.082
C9-H27: 1.081
N10-H28: 1.014

angle: value (degrees)
C1-C2-C3: 112.2
C2-C3-N4: 115.3
C2-C3-C9: 118.9
C2-C3-N10: 117.6
N4-C3-C9: 120.2
N4-C3-N10: 112.7
C9-C3-N10: 60.4
C3-N4-Si5: 125.8
N4-Si5-C6: 110.5
N4-Si5-C7: 114.0
N4-Si5-C8: 104.0
C6-Si5-C7: 109.1
C6-Si5-C8: 110.4
C7-Si5-C8: 108.7

COc1ccc(/N=C/C=C/OC(F)(F)F)cc1:

bond: length (Å)
C1-O2: 1.414
O2-C3: 1.360
C3:C4: 1.396
C4:C5: 1.383
C5:C6: 1.400
C6-N7: 1.410
N7=C8: 1.278
C8-C9: 1.449
C9=C10: 1.332
C10-O11: 1.379
O11-C12: 1.350
C12-F13: 1.315
C12-F14: 1.333
C12-F15: 1.333
C6:C16: 1.390
C16:C17: 1.392
C17:C3: 1.392
C1-H18: 1.091
C1-H19: 1.085
C1-H20: 1.091
C4-H21: 1.081
C5-H22: 1.082
C8-H23: 1.095
C9-H24: 1.081
C10-H25: 1.081
C16-H26: 1.081
C17-H27: 1.079

angle: value (degrees)
C1-O2-C3: 116.9
O2-C3-C4: 115.8
O2-C3-C17: 124.5
C4-C3-C17: 119.7
C3-C4-C5: 120.3
C4-C5-C6: 120.5
C5-C6-N7: 123.5
C5-C6-C16: 118.7
N7-C6-C16: 117.8
C6-N7-C8: 118.5
N7-C8-C9: 120.5
C8-C9-C10: 120.6
C9-C10-O11: 119.8
C10-O11-C12: 115.7

COc1ccc(/N=C/C=C\OC(F)(F)F)cc1:

bond: length (Å)
C1-O2: 1.414
O2-C3: 1.359
C3:C4: 1.392
C4:C5: 1.392
C5:C6: 1.390
C6-N7: 1.410
N7=C8: 1.280
C8-C9: 1.451
C9=C10: 1.333
C10-O11: 1.384
O11-C12: 1.349
C12-F13: 1.333
C12-F14: 1.316
C12-F15: 1.333
C6:C16: 1.401
C16:C17: 1.383
C17:C3: 1.396
C1-H18: 1.091
C1-H19: 1.091
C1-H20: 1.085
C4-H21: 1.079
C5-H22: 1.081
C8-H23: 1.091
C9-H24: 1.079
C10-H25: 1.079
C16-H26: 1.081
C17-H27: 1.080

angle: value (degrees)
C1-O2-C3: 116.9
O2-C3-C4: 124.5
O2-C3-C17: 115.7
C4-C3-C17: 119.7
C3-C4-C5: 119.5
C4-C5-C6: 121.2
C5-C6-N7: 117.6
C5-C6-C16: 118.7
N7-C6-C16: 123.7
C6-N7-C8: 118.3
N7-C8-C9: 119.7
C8-C9-C10: 124.2
C9-C10-O11: 120.1
C10-O11-C12: 115.7

COc1ccc(/N=C\C=C/OC(F)(F)F)cc1:

bond: length (Å)
C1-O2: 1.413
O2-C3: 1.361
C3:C4: 1.397
C4:C5: 1.381
C5:C6: 1.399
C6-N7: 1.412
N7=C8: 1.280
C8-C9: 1.461
C9=C10: 1.333
C10-O11: 1.382
O11-C12: 1.351
C12-F13: 1.333
C12-F14: 1.315
C12-F15: 1.332
C6:C16: 1.390
C16:C17: 1.396
C17:C3: 1.390
C1-H18: 1.085
C1-H19: 1.092
C1-H20: 1.091
C4-H21: 1.080
C5-H22: 1.081
C8-H23: 1.085
C9-H24: 1.079
C10-H25: 1.079
C16-H26: 1.082
C17-H27: 1.079

angle: value (degrees)
C1-O2-C3: 116.8
O2-C3-C4: 115.7
O2-C3-C17: 124.6
C4-C3-C17: 119.7
C3-C4-C5: 120.3
C4-C5-C6: 120.5
C5-C6-N7: 118.6
C5-C6-C16: 118.9
N7-C6-C16: 122.4
C6-N7-C8: 120.0
N7-C8-C9: 126.9
C8-C9-C10: 123.3
C9-C10-O11: 120.4
C10-O11-C12: 115.6